Reaction thermochemistry, calculated (gas phase, 298.15 K, machine-learned potential, ±0.02 eV)

| reaction | heat of reaction (eV) | Gibbs energy of reaction (eV) | log10 K |
| --- | --- | --- | --- |
| C#CC(O)C(O)CC=C -> C#CC(O)C=CC=C + O | 0.407 | -0.103 | 1.7 |
| C#CC(O)C(O)CC=C -> C#CC(O)C(=O)CC=C + [H][H] | 0.741 | 0.337 | -5.7 |
| C#CC(O)C(O)CCCl -> C#CC(O)=CCCCl + O | 0.292 | -0.227 | 3.8 |
| C#CC(O)C(O)CCCl + [H][H] -> C=CC(O)C(O)CCCl | -1.838 | -1.449 | 24.5 |
| C#CCC(O)C(O)CC + [H][H] -> C=CCC(O)C(O)CC | -1.731 | -1.350 | 22.8 |
| C#CCC(O)C(O)CC + C -> C#CCC(C)O + CCCO | 0.324 | 0.213 | -3.6 |
| C#CCC(O)C(O)c1ccc(F)cc1 + O[N+](=O)[O-] -> C#CCC(O)C(O)c1ccc(F)c([N+](=O)[O-])c1 + O | -1.007 | -0.938 | 15.8 |
| C#CCC(O)C(O)c1ccc(F)cc1 -> C#CCC=C(O)c1ccc(F)cc1 + O | 0.346 | -0.154 | 2.6 |
| C#CCCC(O)C(O)C(F)F -> C#CCCC(=O)C(O)C(F)F + [H][H] | 0.730 | 0.337 | -5.7 |
| C#CCCC(O)C(O)C(F)F -> C#CCCC=C(O)C(F)F + O | 0.453 | -0.099 | 1.7 |
| C#CCCC(O)C(O)C1CO1 + [H][H] -> C=CCCC(O)C(O)C1CO1 | -1.714 | -1.331 | 22.5 |
| C#CCCC(O)C(O)C1CO1 -> C#CCCC=C(O)C1CO1 + O | 0.328 | -0.191 | 3.2 |
| C=C(C)C(O)C(C)O + Cl -> CC(O)C(O)C(C)(C)Cl | -0.741 | -0.230 | 3.9 |
| C=C(C)C(O)C(C)O -> C=C(C)C=C(C)O + O | 0.155 | -0.332 | 5.6 |
| C=C(C)C(O)C(O)C[SiH3] + ClCl -> C=C(C)C(O)C(O)(Cl)C[SiH3] + Cl | -1.502 | -1.428 | 24.1 |
| C=C(C)C(O)C(O)C[SiH3] -> C=C(C)C(O)C(=O)C[SiH3] + [H][H] | 0.542 | 0.166 | -2.8 |
| C=CC(O)C(C)O + ClCl -> C=CC(O)C(O)CCl + Cl | -1.199 | -1.170 | 19.8 |
| C=CC(O)C(C)O -> C=CC=C(C)O + O | 0.125 | -0.370 | 6.2 |
| C=CCC(O)C(C)O + ClCl -> C=CC(Cl)C(O)C(C)O + Cl | -1.247 | -1.188 | 20.1 |
| C=CCC(O)C(C)O + [H][H] -> CCCC(O)C(C)O | -1.227 | -0.850 | 14.4 |
| C=CCC(O)C(O)C#CC -> C=CCC(=O)C(O)C#CC + [H][H] | 0.729 | 0.338 | -5.7 |
| C=CCC(O)C(O)C#CC + Br -> CC#CC(O)C(O)CC(C)Br | -0.891 | -0.403 | 6.8 |
| CC#CC(O)C(C)O -> CC#CC=C(C)O + O | -0.051 | -0.535 | 9.1 |
| CC#CC(O)C(C)O + [H][H] -> CC=CC(O)C(C)O | -1.757 | -1.336 | 22.6 |